Geometry (computed, gas phase, Å, at the energy minimum)

CC(=O)N[C@@H]1C[C@@H]2CCO[C@@H]2[C@H](NC(=O)c2cc[nH]c2)O1, C14H19N3O4:

40
CC(=O)N[C@@H]1C[C@@H]2CCO[C@@H]2[C@H](NC(=O)c2cc[nH]c2)O1
H -0.359 0.660 4.378
N -1.601 -0.153 -0.457
C 0.388 0.193 3.735
C -4.397 -2.560 -2.645
C -0.684 0.485 1.672
H -1.731 -1.080 -0.091
C -3.551 -2.021 -1.713
N -4.429 -1.711 -3.723
H 2.746 -0.052 -1.249
H 2.052 -0.420 1.776
O -0.802 -0.897 2.002
C -2.120 0.185 -1.678
C 5.089 1.017 -1.464
H 6.012 0.877 -0.906
H -4.976 -3.465 -2.632
O 4.109 2.345 0.270
H 1.320 0.111 4.291
H -0.764 1.680 -0.116
O -1.848 1.237 -2.232
C -3.621 -0.641 -3.497
H 5.240 1.841 -2.157
H -1.584 1.016 2.004
H 0.707 -1.846 3.025
C 0.537 0.986 2.437
C 3.998 1.402 -0.498
H 1.520 2.061 0.113
H -3.495 0.152 -4.211
H 0.470 2.061 2.603
N 2.883 0.630 -0.524
C -3.054 -0.796 -2.253
O 0.672 0.229 -0.337
C 1.713 0.987 0.239
H -0.803 -1.637 3.924
C -0.598 0.635 0.162
H 4.863 0.113 -2.023
H 2.672 1.198 2.143
C 1.837 0.649 1.710
C -0.114 -1.158 3.230
H -3.330 -2.455 -0.752
H -4.968 -1.858 -4.554

Rotational constants (GHz): 0.457, 0.166, 0.132

CC(=O)N[C@@H]1C[C@@H]2CCO[C@H]2[C@H](NC(=O)c2cc[nH]c2)O1, C14H19N3O4:

40
CC(=O)N[C@@H]1C[C@@H]2CCO[C@H]2[C@H](NC(=O)c2cc[nH]c2)O1
H -0.341 2.617 -3.222
H -3.231 -3.124 -1.460
O -0.762 2.234 0.977
C -0.446 -0.256 -0.095
O -1.912 -1.561 -1.595
N 2.140 -1.508 2.096
C 1.472 0.390 3.507
H -1.479 -2.527 0.732
H -0.057 0.912 -1.785
H -2.153 -3.182 -2.865
H 0.960 0.925 2.707
C -0.289 3.419 -2.507
H 2.908 -1.960 1.625
C -0.304 4.613 -0.590
N -0.433 0.940 -0.854
C 0.880 -1.519 1.437
H -1.642 -4.629 -0.494
H -0.370 -4.115 -1.609
C -0.540 2.152 -0.220
C -0.688 -2.710 -0.005
N -0.159 5.456 -1.646
C 0.629 -2.849 0.729
H 0.731 -0.197 4.050
H -0.054 5.239 -3.770
H 0.089 -1.351 2.177
H 1.447 -3.035 0.027
H 0.610 -3.656 1.461
H -1.201 -0.152 0.689
C -1.188 -3.767 -0.978
C -2.210 -2.957 -1.800
H -0.333 4.956 0.427
O 3.721 -0.395 3.248
C -0.150 4.745 -2.820
C -0.388 3.331 -1.085
H 1.939 1.094 4.186
H -0.069 6.452 -1.577
O 0.843 -0.440 0.501
C 2.549 -0.505 2.952
H 0.160 -1.582 -1.632
C -0.677 -1.500 -0.920

Rotational constants (GHz): 0.356, 0.208, 0.141

CC(=O)N[C@@H]1C[C@@H]2NCC[C@@H]2[C@H]1CSc1ccns1, C13H19N3OS2:

38
CC(=O)N[C@@H]1C[C@@H]2NCC[C@@H]2[C@H]1CSc1ccns1
C 1.514 -0.175 0.717
C -0.009 -0.265 0.534
C -0.754 0.710 1.426
H 3.040 -1.691 0.318
H 1.335 -3.115 1.219
C 0.986 -2.506 0.377
H 2.069 4.066 0.128
C -3.622 1.858 -1.236
C 2.023 -1.436 0.024
C -3.290 2.704 -2.318
H 3.670 3.782 0.801
H 2.229 1.106 -0.805
H -0.220 -0.033 -0.515
C 2.344 2.132 0.955
H -2.357 -2.507 0.487
H -4.583 1.393 -1.084
H 3.238 3.095 -0.782
C -0.812 -3.714 -0.493
H -0.902 -4.452 0.316
N -2.059 3.178 -2.353
H -1.274 -4.127 -1.388
S -2.532 0.812 1.097
N 2.101 1.035 0.189
H 1.751 -0.193 1.783
H -3.967 2.978 -3.114
H -0.333 1.715 1.375
C 2.872 3.335 0.214
C -2.544 1.705 -0.394
H -0.684 0.400 2.470
O 2.133 2.151 2.157
H 1.174 -4.135 -0.878
S -1.241 2.621 -1.036
H -0.506 -1.896 1.846
H 2.002 -1.289 -1.058
C -0.312 -1.745 0.782
N 0.573 -3.331 -0.759
C -1.425 -2.387 -0.061
H -1.627 -1.777 -0.941

Rotational constants (GHz): 0.352, 0.272, 0.187